# Acidities, computed (gas phase, 298.15 K, ±0.6 kcal/mol)

## COC(=O)CNC(=O)OCOC(C)=O

ion formed: atom | deprotonation enthalpy (kcal/mol)
COC(=O)C[N-]C(=O)OCOC(C)=O: N | 349.8
COC(=O)[CH-]NC(=O)OCOC(C)=O: C | 357.9
[CH2-]C(=O)OCOC(=O)NCC(=O)OC: C | 361.4

## COC(=O)CNC(=O)OCS(C)(=O)=O

COC(=O)C[N-]C(=O)OCS(C)(=O)=O: N | 342.2
COC(=O)[CH-]NC(=O)OCS(C)(=O)=O: C | 352.2
[CH2-]S(=O)(=O)COC(=O)NCC(=O)OC: C | 361.5
COC(=O)CNC(=O)O[CH-]S(C)(=O)=O: C | 362.9

## COC(=O)CNC(=O)OC[N+](=O)[O-]

COC(=O)C[N-]C(=O)OC[N+](=O)[O-]: N | 343.8
COC(=O)CNC(=O)O[CH-][N+](=O)[O-]: C | 352.4
COC(=O)[CH-]NC(=O)OC[N+](=O)[O-]: C | 354.0

## COC(=O)CNC(=O)OCc1ccccc1

COC(=O)C[N-]C(=O)OCc1ccccc1: N | 354.0
COC(=O)[CH-]NC(=O)OCc1ccccc1: C | 360.7

## COC(=O)COC(=O)NCBr

COC(=O)[CH-]OC(=O)NCBr: C | 353.9

## COC(=O)COC(=O)NCC#N

COC(=O)COC(=O)[N-]CC#N: N | 340.8
COC(=O)[CH-]OC(=O)NCC#N: C | 352.6
COC(=O)COC(=O)N[CH-]C#N: C | 361.0

## COC(=O)COC(=O)NCC(=O)O

COC(=O)COC(=O)NCC(=O)[O-]: O | 330.5
COC(=O)COC(=O)[N-]CC(=O)O: N | 339.4
COC(=O)[CH-]OC(=O)NCC(=O)O: C | 350.9
COC(=O)COC(=O)N[CH-]C(=O)O: C | 356.2

## COC(=O)COC(=O)NCC(C)=O

COC(=O)COC(=O)[N-]CC(C)=O: N | 346.5
COC(=O)COC(=O)N[CH-]C(C)=O: C | 351.4
[CH2-]C(=O)CNC(=O)OCC(=O)OC: C | 353.8
COC(=O)[CH-]OC(=O)NCC(C)=O: C | 362.5